**Computed geometry (isolated molecules, Å, at the energy minimum)**

17
C5H10N2
H 1.321 0.098 -0.002
C -0.311 1.258 0.768
H -0.055 2.149 0.195
C 0.231 0.039 0.049
C 0.229 1.365 2.187
N -0.270 -0.016 -1.320
H -1.281 0.008 -1.312
H -0.025 0.481 2.771
H 1.315 1.460 2.182
N -0.577 -3.449 -0.944
H -1.403 1.201 0.794
H -0.179 2.233 2.699
H -0.204 -1.146 -3.070
C -0.224 -2.471 -1.451
H -0.016 -0.867 0.620
H 1.269 -1.164 -2.113
C 0.181 -1.180 -2.053
SMILES: CCCNCC#N